# Tautomeric equilibria (computed, isolated molecules, 298.15 K, from a machine-learned potential, ±0.013 eV)

tautomer A       tautomer B       ΔH (A to B) (eV)  ΔG (A to B) (eV)
CC(C)(C)CC=N     CC(C)(C)C=CN     0.092             0.102
COCCC=N          COCC=CN          0.030             0.056
CP(C)CC=N        CP(C)C=CN        -0.018            -0.009
Cc1ccc(CC=N)cc1  Cc1ccc(C=CN)cc1  -0.052            -0.039